**Isomers, calculated (gas phase, 298.15 K)**

**C8H14FN (±1.9 kJ/mol)**

isomer: ΔH relative to the lowest isomer listed (kJ/mol)
F[C@]12C[C@H]1CCCCCN2: 36.2
C=CCNC1(F)CCCC1: 0.0

**C9H12O2S (±0.9 kJ/mol)**

C=C/C=C\S[C@H](C=C)OC(C)=O: 1.3
C=C/C=C/S[C@H](C=C)OC(C)=O: 0.0